**Bond dissociation enthalpies (calculated, gas phase, 298.15 K, ±3 kJ/mol)**

CC(C)CC(O)CC(F)(F)F

bond	radicals formed	bond dissociation enthalpy (kJ/mol)
C-F	CC(C)CC(O)C[C](F)F + [F] (fluorine atom)	533
O-H	CC(C)CC([O])CC(F)(F)F + [H] (hydrogen atom)	447
C-H	CC(C)CC(O)[CH]C(F)(F)F + [H] (hydrogen atom)	429
C-H	[CH2]C(C)CC(O)CC(F)(F)F + [H] (hydrogen atom)	422
C-C	[CH2]C(O)CC(C)C + F[C](F)F	422
C-H	CC(C)[CH]C(O)CC(F)(F)F + [H] (hydrogen atom)	419
C-H	C[C](C)CC(O)CC(F)(F)F + [H] (hydrogen atom)	401
C-O	CC(C)C[CH]CC(F)(F)F + [OH] (hydroxyl radical)	397
C-H	CC(C)C[C](O)CC(F)(F)F + [H] (hydrogen atom)	390
C-C	CC(C)C[CH]O + [CH2]C(F)(F)F	372
C-C	C[CH]C (isopropyl radical) + [CH2]C(O)CC(F)(F)F	371
C-C	[CH3] (methyl radical) + C[CH]CC(O)CC(F)(F)F	366
C-C	[CH2]C(C)C + O[CH]CC(F)(F)F	360

CC(=O)NCC(=O)Nc1cccc(Cl)c1

bond	radicals formed	bond dissociation enthalpy (kJ/mol)
C-H	CC(=O)NCC(=O)Nc1cc[c]c(Cl)c1 + [H] (hydrogen atom)	481
C-H	CC(=O)NCC(=O)Nc1[c]c(Cl)ccc1 + [H] (hydrogen atom)	481
C-H	CC(=O)NCC(=O)Nc1[c]ccc(Cl)c1 + [H] (hydrogen atom)	477
C-N	CC(=O)NCC([NH])=O + Clc1c[c]ccc1	473
C-H	CC(=O)NCC(=O)Nc1c[c]cc(Cl)c1 + [H] (hydrogen atom)	471
N-H	CC(=O)[N]CC(=O)Nc1cccc(Cl)c1 + [H] (hydrogen atom)	456
N-H	CC(=O)NCC(=O)[N]c1cccc(Cl)c1 + [H] (hydrogen atom)	416
C-H	[CH2]C(=O)NCC(=O)Nc1cccc(Cl)c1 + [H] (hydrogen atom)	412
C-Cl	CC(=O)NCC(=O)Nc1c[c]ccc1 + [Cl] (chlorine atom)	405
C-N	C[C]=O (acetyl radical) + [NH]CC(=O)Nc1cccc(Cl)c1	403
C-N	CC([NH])=O + [CH2]C(=O)Nc1cccc(Cl)c1	396
C-C	[CH3] (methyl radical) + O=[C]NCC(=O)Nc1cccc(Cl)c1	383
C-N	CC(=O)NC[C]=O + [NH]c1cccc(Cl)c1	369
C-H	CC(=O)N[CH]C(=O)Nc1cccc(Cl)c1 + [H] (hydrogen atom)	369
C-C	[CH2]NC(C)=O + O=[C]Nc1cccc(Cl)c1	353

CCC1CC(C(=O)O)CCC1S(C)(=O)=O

bond	radicals formed	bond dissociation enthalpy (kJ/mol)
O-H	CCC1CC(C([O])=O)CCC1S(C)(=O)=O + [H] (hydrogen atom)	459
C-O	CCC1CC([C]=O)CCC1S(C)(=O)=O + [OH] (hydroxyl radical)	457
C-H	[CH2]S(=O)(=O)C1CCC(C(=O)O)CC1CC + [H] (hydrogen atom)	436
C-H	[CH2]CC1CC(C(=O)O)CCC1S(C)(=O)=O + [H] (hydrogen atom)	421
C-H	CCC1CC(C(=O)O)[CH]CC1S(C)(=O)=O + [H] (hydrogen atom)	417
C-H	CCC1[CH]C(C(=O)O)CCC1S(C)(=O)=O + [H] (hydrogen atom)	416
C-H	C[CH]C1CC(C(=O)O)CCC1S(C)(=O)=O + [H] (hydrogen atom)	412
C-H	CCC1CC(C(=O)O)C[CH]C1S(C)(=O)=O + [H] (hydrogen atom)	409
C-H	CCC1CC(C(=O)O)CC[C]1S(C)(=O)=O + [H] (hydrogen atom)	404
C-H	CC[C]1CC(C(=O)O)CCC1S(C)(=O)=O + [H] (hydrogen atom)	393
C-C	CCC1C[CH]CCC1S(C)(=O)=O + O=[C]O	383
C-H	CCC1C[C](C(=O)O)CCC1S(C)(=O)=O + [H] (hydrogen atom)	382
C-C	[CH3] (methyl radical) + [CH2]C1CC(C(=O)O)CCC1S(C)(=O)=O	372
C-C	[CH2]C (ethyl radical) + CS(=O)(=O)C1[CH]CC(C(=O)O)CC1	361
C-S	CCC1[CH]CCC(C(=O)O)C1 + C[S](=O)=O	293
C-S	CCC1CC(C(=O)O)CCC1[S](=O)=O + [CH3] (methyl radical)	288